Computed bonds broken and formed (isolated molecules, 298.15 K, bond dissociation enthalpies in kcal/mol, from a machine-learned potential, ±0.5 kcal/mol):

O=C(O)CC(O)CO + CCl → CCC(O)CO + O=C(O)Cl
Broken: C-C in O=C(O)CC(O)CO 95.3, C-Cl in CCl 83.6
Formed: C-C in CCC(O)CO 89.9, C-Cl in O=C(O)Cl 84.1
ΔH = 178.9 - 174.0 = 4.9 kcal/mol

O=P(O)(O)OCF + S → O=P(O)(O)OCS + F
Broken: C-F in O=P(O)(O)OCF 116.3, S-H in S 90.9
Formed: C-S in O=P(O)(O)OCS 74.9, F-H in F 136.3
ΔH = 207.2 - 211.2 = -4.0 kcal/mol

CC=CCOS(=O)(=O)O + C → CCC=CCOS(=O)(=O)O + [H][H]
Broken: C-H in CC=CCOS(=O)(=O)O 87.7, C-H in C 104.7
Formed: C-C in CCC=CCOS(=O)(=O)O 74.9, H-H in [H][H] 104.1
ΔH = 192.4 - 179.0 = 13.4 kcal/mol

C=CC=O + OO → C=CC(=O)O + O
Broken: C-H in C=CC=O 90.6, O-O in OO 50.1
Formed: C-O in C=CC(=O)O 108.8, H-O in O 118.6
ΔH = 140.7 - 227.4 = -86.7 kcal/mol

SC=CC1CO1 + O → OC(S)=CC1CO1 + [H][H]
Broken: C-H in SC=CC1CO1 104.8, O-H in O 118.6
Formed: C-O in OC(S)=CC1CO1 106.9, H-H in [H][H] 104.1
ΔH = 223.4 - 211.0 = 12.4 kcal/mol